Computed conformers of CCOCO[C@@H]1C[C@@H](SCC)NCO1 (isolated molecules, atoms numbered as in the SMILES, hydrogens last, ±0.4 kJ/mol):

conformer,shape,ΔE (kJ/mol)
1,C1-C2-O3-C4 -74°; C2-O3-C4-O5 86°; O3-C4-O5-C6 74°; C4-O5-C6-C7 -98°; C7-C8-S9-C10 -173°; O5 on C6 axial; S9 on C8 equatorial,0.00
2,C1-C2-O3-C4 -88°; C2-O3-C4-O5 77°; O3-C4-O5-C6 167°; C4-O5-C6-C7 -171°; C7-C8-S9-C10 179°; O5 on C6 equatorial; S9 on C8 axial,11.21
3,C1-C2-O3-C4 102°; C2-O3-C4-O5 -66°; O3-C4-O5-C6 161°; C4-O5-C6-C7 -175°; C7-C8-S9-C10 -175°; O5 on C6 equatorial; S9 on C8 axial,11.60
4,C1-C2-O3-C4 -83°; C2-O3-C4-O5 -68°; O3-C4-O5-C6 -58°; C4-O5-C6-C7 -139°; C7-C8-S9-C10 41°; O5 on C6 axial; S9 on C8 equatorial,14.11
5,C1-C2-O3-C4 -101°; C2-O3-C4-O5 67°; O3-C4-O5-C6 -177°; C4-O5-C6-C7 -90°; C7-C8-S9-C10 -174°; O5 on C6 axial; S9 on C8 equatorial,14.34